## Isomers (computed, isolated molecules, 298.15 K)

### C5H6F3NO2 (±0.9 kJ/mol)

isomer: ΔH relative to the lowest isomer listed (kJ/mol)
N#CC[C@@H](O)[C@@H](O)C(F)(F)F: 4
N#CC[C@@H](O)[C@H](O)C(F)(F)F: 0

### C12H22 (±0.9 kJ/mol)

C1CCC[C@@H]2CCCC[C@H]2CC1: 0
C1CCC[C@H]2CCCC[C@H]2CC1: 7

### C10H14BClN4O4 (±1.3 kJ/mol)

CN([C@@H]1CO[C@@](Cl)(C#N)C1)[C@H](OB(O)O)c1cn[nH]c1: 4
CN([C@@H]1CO[C@](Cl)(C#N)C1)[C@H](OB(O)O)c1cn[nH]c1: 5
CN([C@@H]1CO[C@](Cl)(C#N)C1)[C@@H](OB(O)O)c1cn[nH]c1: 9
CN([C@@H]1CO[C@@](Cl)(C#N)C1)[C@@H](OB(O)O)c1cn[nH]c1: 0

### C3H7FSi (±0.6 kJ/mol)

FC/C=C/[SiH3]: 0
FC/C=C\[SiH3]: 7

### C8H10N2O (±0.9 kJ/mol)

NC/N=C/C=C\c1ccco1: 9
NC/N=C/C=C/c1ccco1: 0
NC/N=C\C=C\c1ccco1: 12
NC/N=C\C=C/c1ccco1: 25

### C16H27NOS2 (±1.3 kJ/mol)

C[C@@H]1CS[C@@H]2CC[C@]12O[C@H]1CCC[C@@H]2CSCC[C@H]2N1: 6
C[C@@H]1CS[C@@H]2CC[C@]12O[C@@H]1CCC[C@H]2CSCC[C@H]2N1: 9
C[C@@H]1CS[C@H]2CC[C@@]12O[C@@H]1CCC[C@H]2CSCC[C@H]2N1: 0
C[C@@H]1CS[C@H]2CC[C@@]12O[C@H]1CCC[C@@H]2CSCC[C@@H]2N1: 1

### C8H12O5 (±2 kJ/mol)

COC[C@@H]1C(=O)OC[C@H]1C(=O)OC: 50
CC(=O)CCC(=O)[C@@H](O)OC(C)=O: 0
COC(=O)[C@@H](O)C(=O)OCC1CC1: 112
CC(=O)O[C@@H]1C(=O)OC[C@H]1CCO: 2
COC(=O)COC(=O)[C@@H](O)C1CC1: 102

### C11H10ClNO4S (±3 kJ/mol)

O=S(=O)(Nc1ccccc1)c1ccc(OCCl)o1: 222
CS(=O)(=O)[C@@H]1C(=O)NC(=O)[C@H]1c1ccc(Cl)cc1: 0
O=C(O)C[C@@]1(O)C[C@H]1COc1ncsc1C#CCl: 326